Bond dissociation enthalpies (calculated, gas phase, 298.15 K, some bonds left out, ±0.02 eV)

C=Cc1ncc(C=O)cn1:

bond,radicals formed,bond dissociation enthalpy (eV)
C-C,[CH]=C + O=Cc1cn[c]nc1,5.029
C-H,C=[C]c1ncc(C=O)cn1 + [H],4.893
C-H,[CH]=Cc1ncc(C=O)cn1 + [H],4.884
C-H,C=Cc1n[c]c(C=O)cn1 + [H],4.597
C-C,C=Cc1nc[c]cn1 + [CH]=O,4.300
C-H,C=Cc1ncc([C]=O)cn1 + [H],3.937

CP(C)C1C=C1C#N:

bond,radicals formed,bond dissociation enthalpy (eV)
C-C,CP(C)C1[C]=C1 + [C]#N,5.526
C-H,CP(C)C1[C]=C1C#N + [H],4.698
C-H,[CH2]P(C)C1C=C1C#N + [H],4.244
C-H,CP(C)[C]1C=C1C#N + [H],3.816
C-P,[CH3] + C[P]C1C=C1C#N,3.202
C-P,C[P]C + N#CC1=C[CH]1,2.948

CS(=O)(=O)CN=CCc1ccccc1:

bond,radicals formed,bond dissociation enthalpy (eV)
C-H,CS(=O)(=O)CN=CCc1[c]cccc1 + [H],4.925
C-H,CS(=O)(=O)CN=CCc1cc[c]cc1 + [H],4.895
C-H,CS(=O)(=O)CN=CCc1c[c]ccc1 + [H],4.893
C-H,[CH2]S(=O)(=O)CN=CCc1ccccc1 + [H],4.537
C-H,CS(=O)(=O)CN=[C]Cc1ccccc1 + [H],4.316
C-C,[CH2]C=NCS(C)(=O)=O + [c]1ccccc1,4.009
C-H,CS(=O)(=O)[CH]N=CCc1ccccc1 + [H],3.983
C-C,[CH]=NCS(C)(=O)=O + [CH2]c1ccccc1,3.557
C-H,CS(=O)(=O)CN=C[CH]c1ccccc1 + [H],3.516
C-N,[CH2]S(C)(=O)=O + [N]=CCc1ccccc1,3.422
C-S,[CH3] + O=[S](=O)CN=CCc1ccccc1,3.170
C-S,C[S](=O)=O + [CH2]N=CCc1ccccc1,2.652

CN(C)c1nc(Br)cc(S(C)(=O)=O)n1:

bond,radicals formed,bond dissociation enthalpy (eV)
C-H,CN(C)c1nc(Br)[c]c(S(C)(=O)=O)n1 + [H],5.178
C-N,C[N]C + CS(=O)(=O)c1cc(Br)n[c]n1,4.646
C-H,[CH2]S(=O)(=O)c1cc(Br)nc(N(C)C)n1 + [H],4.549
C-H,[CH2]N(C)c1nc(Br)cc(S(C)(=O)=O)n1 + [H],3.980
C-N,[CH3] + C[N]c1nc(Br)cc(S(C)(=O)=O)n1,3.687
C-Br,CN(C)c1n[c]cc(S(C)(=O)=O)n1 + [Br],3.315
C-S,CN(C)c1n[c]cc(Br)n1 + C[S](=O)=O,3.211
C-S,CN(C)c1nc(Br)cc([S](=O)=O)n1 + [CH3],3.156

N#CCC(N)CC(F)(F)F:

bond,radicals formed,bond dissociation enthalpy (eV)
C-F,N#CCC(N)C[C](F)F + [F],5.517
C-C,[C]#N + [CH2]C(N)CC(F)(F)F,5.259
N-H,N#CCC([NH])CC(F)(F)F + [H],4.432
C-H,N#CCC(N)[CH]C(F)(F)F + [H],4.418
C-C,[CH2]C(N)CC#N + F[C](F)F,4.349
C-H,N#C[CH]C(N)CC(F)(F)F + [H],4.102
C-H,N#CC[C](N)CC(F)(F)F + [H],3.963
C-N,N#CC[CH]CC(F)(F)F + [NH2],3.789
C-C,N#CC[CH]N + [CH2]C(F)(F)F,3.685
C-C,[CH2]C#N + N[CH]CC(F)(F)F,3.264

CSCC(C)P(C)(C)=O:

bond,radicals formed,bond dissociation enthalpy (eV)
C-H,[CH2]P(C)(=O)C(C)CSC + [H],4.456
C-H,[CH2]C(CSC)P(C)(C)=O + [H],4.354
C-H,[CH2]SCC(C)P(C)(C)=O + [H],4.060
C-H,CSC[C](C)P(C)(C)=O + [H],4.035
C-H,CS[CH]C(C)P(C)(C)=O + [H],3.957
C-P,CSCC(C)[P](C)=O + [CH3],3.745
C-C,CSC[CH]P(C)(C)=O + [CH3],3.712
C-P,C[CH]CSC + C[P](C)=O,3.533
C-C,[CH2]SC + C[CH]P(C)(C)=O,3.424
C-S,[CH3] + CC(C[S])P(C)(C)=O,3.203
C-S,C[S] + [CH2]C(C)P(C)(C)=O,3.139

C#CC(O)=CC(C)=O:

bond,radicals formed,bond dissociation enthalpy (eV)
C-H,[C]#CC(O)=CC(C)=O + [H],5.738
C-H,C#CC(O)=[C]C(C)=O + [H],5.062
C-C,[CH]=C(O)C#C + C[C]=O,4.698
C-O,C#C[C]=CC(C)=O + [OH],4.651
C-H,C#CC(O)=CC([CH2])=O + [H],4.161
O-H,C#CC([O])=CC(C)=O + [H],4.151
C-C,C#CC(O)=C[C]=O + [CH3],3.885

COc1nccc(NC(C)=O)n1:

bond,radicals formed,bond dissociation enthalpy (eV)
C-H,COc1nc[c]c(NC(C)=O)n1 + [H],5.053
C-N,COc1n[c]ccn1 + CC([NH])=O,4.850
N-H,COc1nccc([N]C(C)=O)n1 + [H],4.682
C-H,COc1n[c]cc(NC(C)=O)n1 + [H],4.681
C-O,C[O] + CC(=O)Nc1ccn[c]n1,4.675
C-H,[CH2]Oc1nccc(NC(C)=O)n1 + [H],4.289
C-H,[CH2]C(=O)Nc1ccnc(OC)n1 + [H],4.249
C-N,COc1nccc([NH])n1 + C[C]=O,3.936
C-C,COc1nccc(N[C]=O)n1 + [CH3],3.865
C-O,[CH3] + CC(=O)Nc1ccnc([O])n1,3.462